**Computed conformers (gas phase, atoms numbered as in the SMILES, hydrogens last, ±0.004 eV)**

CCCO[SiH2]C(C)(C)C

| conformer | shape | ΔE (eV) |
| --- | --- | --- |
| 1 | C1-C2-C3-O4 62°; C2-C3-O4-Si5 -179°; C3-O4-Si5-C6 179°; O4-Si5-C6-C7 -60° | 0.000 |
| 2 | C1-C2-C3-O4 -64°; C2-C3-O4-Si5 127°; C3-O4-Si5-C6 -171°; O4-Si5-C6-C7 179° | 0.011 |
| 3 | C1-C2-C3-O4 -180°; C2-C3-O4-Si5 -180°; C3-O4-Si5-C6 180°; O4-Si5-C6-C7 -60° | 0.012 |
| 4 | C1-C2-C3-O4 62°; C2-C3-O4-Si5 101°; C3-O4-Si5-C6 -173°; O4-Si5-C6-C7 60° | 0.022 |
| 5 | C1-C2-C3-O4 -180°; C2-C3-O4-Si5 106°; C3-O4-Si5-C6 -175°; O4-Si5-C6-C7 -59° | 0.031 |

CCCO[SiH2]C1CC1

| conformer | shape | ΔE (eV) |
| --- | --- | --- |
| 1 | C1-C2-C3-O4 63°; C2-C3-O4-Si5 174°; C3-O4-Si5-C6 60°; O4-Si5-C6-C7 -152° | 0.000 |
| 2 | C1-C2-C3-O4 61°; C2-C3-O4-Si5 98°; C3-O4-Si5-C6 -62°; O4-Si5-C6-C7 85° | 0.007 |
| 3 | C1-C2-C3-O4 -178°; C2-C3-O4-Si5 -179°; C3-O4-Si5-C6 64°; O4-Si5-C6-C7 -85° | 0.011 |
| 4 | C1-C2-C3-O4 -61°; C2-C3-O4-Si5 179°; C3-O4-Si5-C6 179°; O4-Si5-C6-C7 84° | 0.017 |
| 5 | C1-C2-C3-O4 -62°; C2-C3-O4-Si5 178°; C3-O4-Si5-C6 -179°; O4-Si5-C6-C7 -84° | 0.017 |

CCCO[SiH2]c1ccc(Cl)cc1

| conformer | shape | ΔE (eV) |
| --- | --- | --- |
| 1 | C1-C2-C3-O4 -63°; C2-C3-O4-Si5 160°; C3-O4-Si5-C6 -59°; O4-Si5-C6-C7 -48° | 0.000 |
| 2 | C1-C2-C3-O4 -61°; C2-C3-O4-Si5 -171°; C3-O4-Si5-C6 -57°; O4-Si5-C6-C7 -48° | 0.011 |
| 3 | C1-C2-C3-O4 63°; C2-C3-O4-Si5 -176°; C3-O4-Si5-C6 -57°; O4-Si5-C6-C7 113° | 0.013 |
| 4 | C1-C2-C3-O4 -58°; C2-C3-O4-Si5 -98°; C3-O4-Si5-C6 64°; O4-Si5-C6-C7 -119° | 0.019 |
| 5 | C1-C2-C3-O4 180°; C2-C3-O4-Si5 -169°; C3-O4-Si5-C6 -62°; O4-Si5-C6-C7 129° | 0.022 |

CCO[SiH2]C(=O)OC

| conformer | shape | ΔE (eV) |
| --- | --- | --- |
| 1 | C1-C2-O3-Si4 172°; C2-O3-Si4-C5 64°; O3-Si4-C5-O6 -13°; Si4-C5-O7-C8 179° | 0.000 |
| 2 | C1-C2-O3-Si4 -179°; C2-O3-Si4-C5 61°; O3-Si4-C5-O6 -7°; Si4-C5-O7-C8 179° | 0.001 |
| 3 | C1-C2-O3-Si4 -172°; C2-O3-Si4-C5 -67°; O3-Si4-C5-O6 -172°; Si4-C5-O7-C8 179° | 0.013 |
| 4 | C1-C2-O3-Si4 133°; C2-O3-Si4-C5 -62°; O3-Si4-C5-O6 -176°; Si4-C5-O7-C8 179° | 0.018 |

CCO[SiH2]C(C)(C)C

| conformer | shape | ΔE (eV) |
| --- | --- | --- |
| 1 | C1-C2-O3-Si4 180°; C2-O3-Si4-C5 -180°; O3-Si4-C5-C6 -60° | 0.000 |
| 2 | C1-C2-O3-Si4 -139°; C2-O3-Si4-C5 178°; O3-Si4-C5-C6 -57° | 0.017 |
| 3 | C1-C2-O3-Si4 -143°; C2-O3-Si4-C5 -81°; O3-Si4-C5-C6 64° | 0.026 |

CCO[SiH2]C(C)=O

| conformer | shape | ΔE (eV) |
| --- | --- | --- |
| 1 | C1-C2-O3-Si4 -180°; C2-O3-Si4-C5 -179°; O3-Si4-C5-C6 0° | 0.000 |
| 2 | C1-C2-O3-Si4 -125°; C2-O3-Si4-C5 61°; O3-Si4-C5-C6 171° | 0.001 |
| 3 | C1-C2-O3-Si4 -174°; C2-O3-Si4-C5 -65°; O3-Si4-C5-C6 -168° | 0.004 |
| 4 | C1-C2-O3-Si4 -178°; C2-O3-Si4-C5 64°; O3-Si4-C5-C6 173° | 0.004 |